Vibrations (computed, gas phase, harmonic)

**C=CCCOC(=O)CC(=C)C, C9H14O2**

Frequencies (harmonic, cm-1): 34, 50, 68, 82, 97, 115, 180, 192, 255, 319, 359, 404, 418, 429, 469, 491, 629, 649, 701, 779, 826, 866, 882, 915, 929, 937, 956, 995, 997, 1013, 1033, 1050, 1075, 1087, 1167, 1187, 1263, 1267, 1298, 1322, 1327, 1334, 1371, 1418, 1419, 1452, 1457, 1476, 1482, 1489, 1500, 1501, 1697, 1706, 1788, 3031, 3034, 3068, 3080, 3089, 3100, 3130, 3136, 3142, 3143, 3144, 3158, 3234, 3236
Zero-point energy: 5.823 eV
Entropy at 298.15 K (vibrations below 60 cm^-1 counted as 60): 464.7 J/(mol K)
Rotational constants (GHz): 1.448, 0.853, 0.711

**C=CCCOC(=O)CC(C)=O, C8H12O3**

Frequencies (harmonic, cm-1): 9, 31, 37, 68, 94, 117, 134, 178, 247, 289, 354, 376, 425, 477, 499, 549, 606, 646, 722, 816, 855, 874, 892, 931, 941, 996, 1012, 1030, 1040, 1054, 1078, 1186, 1191, 1212, 1262, 1277, 1302, 1325, 1361, 1368, 1396, 1423, 1451, 1458, 1477, 1488, 1489, 1499, 1696, 1779, 1790, 3036, 3047, 3061, 3081, 3110, 3124, 3130, 3138, 3142, 3148, 3168, 3236
Zero-point energy: 5.159 eV
Entropy at 298.15 K (vibrations below 60 cm^-1 counted as 60): 470.3 J/(mol K)
Rotational constants (GHz): 2.032, 0.577, 0.515

**C=CCCOC(=O)CC1CCC1, C10H16O2**

Frequencies (harmonic, cm-1): 13, 36, 44, 78, 94, 111, 156, 175, 243, 290, 322, 364, 408, 438, 486, 595, 639, 644, 707, 774, 797, 858, 874, 892, 916, 924, 937, 938, 968, 988, 998, 1012, 1032, 1060, 1080, 1130, 1158, 1190, 1198, 1211, 1229, 1258, 1259, 1264, 1271, 1280, 1297, 1303, 1325, 1359, 1368, 1411, 1430, 1458, 1462, 1484, 1487, 1491, 1498, 1519, 1697, 1788, 3032, 3039, 3047, 3050, 3068, 3069, 3076, 3085, 3105, 3112, 3125, 3135, 3136, 3139, 3147, 3236
Zero-point energy: 6.653 eV
Entropy at 298.15 K (vibrations below 60 cm^-1 counted as 60): 477.2 J/(mol K)
Rotational constants (GHz): 1.722, 0.452, 0.408

**C=CCCOC(=O)C[C@@H]1CO1, C8H12O3**

Frequencies (harmonic, cm-1): 16, 34, 69, 80, 97, 121, 161, 261, 320, 349, 388, 407, 432, 495, 589, 651, 708, 826, 857, 876, 888, 901, 932, 938, 991, 1011, 1015, 1033, 1074, 1087, 1130, 1156, 1178, 1184, 1210, 1245, 1266, 1292, 1297, 1327, 1365, 1375, 1420, 1454, 1457, 1475, 1483, 1503, 1539, 1694, 1793, 3034, 3061, 3082, 3092, 3110, 3113, 3141, 3146, 3161, 3161, 3211, 3235
Zero-point energy: 5.207 eV
Entropy at 298.15 K (vibrations below 60 cm^-1 counted as 60): 454.2 J/(mol K)
Rotational constants (GHz): 1.933, 0.626, 0.537

**C=CCCOC(=O)CCC, C8H14O2**

Frequencies (harmonic, cm-1): 29, 46, 73, 98, 112, 140, 184, 251, 283, 324, 368, 411, 440, 501, 593, 643, 667, 790, 849, 882, 890, 902, 932, 937, 995, 1013, 1030, 1066, 1081, 1110, 1136, 1183, 1220, 1258, 1266, 1298, 1307, 1327, 1370, 1380, 1399, 1420, 1427, 1457, 1468, 1483, 1491, 1501, 1507, 1515, 1696, 1794, 3032, 3036, 3046, 3055, 3080, 3089, 3090, 3101, 3115, 3125, 3141, 3143, 3161, 3235
Zero-point energy: 5.703 eV
Entropy at 298.15 K (vibrations below 60 cm^-1 counted as 60): 446.7 J/(mol K)
Rotational constants (GHz): 1.896, 0.908, 0.714